# Conformers of COC(=O)C1C=C1 (computed, isolated molecules, atoms numbered as in the SMILES, hydrogens last, ±0.004 eV)

conformer,shape,ΔE (eV)
1,C1-O2-C3-O4 0°; O2-C3-C5-C6 -30°,0.000
2,C1-O2-C3-O4 174°; O2-C3-C5-C6 -169°,0.338